Effects of one substituent (calculated, isolated molecules, 298.15 K, from a machine-learned potential, ±0.6 kcal/mol)

Bond dissociation enthalpy:

substituent: molecule, product, bond dissociation enthalpy (kcal/mol)
carbamoyl: NC(=O)c1cccc(OCC=O)c1, NC(=O)c1[c]ccc(OCC=O)c1 + [H], 111.9
phenyl: O=CCOc1cccc(-c2ccccc2)c1, O=CCOc1cc[c]c(-c2ccccc2)c1 + [H], 113.6
amino: Nc1cccc(OCC=O)c1, Nc1[c]ccc(OCC=O)c1 + [H], 114.3
hydroxy: O=CCOc1cccc(O)c1, O=CCOc1cc[c]c(O)c1 + [H], 114.5
bromo: O=CCOc1cccc(Br)c1, O=CCOc1cc[c]c(Br)c1 + [H], 115.1

Condensation of the acid with methylamine with CN:

substituent: molecule, product, reaction enthalpy (kcal/mol)
methylsulfinyl: CS(=O)OC(=O)CC(=O)O, CNC(=O)CC(=O)OS(C)=O + O, -9.9
propargyl: C#CCOC(=O)CC(=O)O, C#CCOC(=O)CC(=O)NC + O, -9.5
aminomethyl: NCOC(=O)CC(=O)O, CNC(=O)CC(=O)OCN + O, -9.2
4-fluorophenyl: O=C(O)CC(=O)Oc1ccc(F)cc1, CNC(=O)CC(=O)Oc1ccc(F)cc1 + O, -9.2
4-pyridyl: O=C(O)CC(=O)Oc1ccncc1, CNC(=O)CC(=O)Oc1ccncc1 + O, -9.1

Deprotonation enthalpy:

substituent: molecule, product, deprotonation enthalpy (kcal/mol)
nitro: O=[N+]([O-])CNc1cccc([N+](=O)[O-])c1, O=[N+]([O-])[CH-]Nc1cccc([N+](=O)[O-])c1, 340.0
acetyl: CC(=O)c1cccc(NC[N+](=O)[O-])c1, CC(=O)c1cccc(N[CH-][N+](=O)[O-])c1, 344.1
acetamido: CC(=O)Nc1cccc(NC[N+](=O)[O-])c1, CC(=O)Nc1cccc(N[CH-][N+](=O)[O-])c1, 346.0
phenyl: O=[N+]([O-])CNc1cccc(-c2ccccc2)c1, O=[N+]([O-])[CH-]Nc1cccc(-c2ccccc2)c1, 347.2
methyl: Cc1cccc(NC[N+](=O)[O-])c1, Cc1cccc(N[CH-][N+](=O)[O-])c1, 348.5